Bond strengths (computed, gas phase, 298.15 K, some bonds left out, from a machine-learned potential, ±0.5 kcal/mol)

**CS(=O)(=O)C(O)(C(=O)OCC(F)F)n1ncnc1OC(F)(F)F**

bond,radicals formed,bond dissociation enthalpy (kcal/mol)
C-F,CS(=O)(=O)C(O)(C(=O)OCC(F)F)n1ncnc1O[C](F)F + fluorine atom ([F]),128.6
C-H,CS(=O)(=O)C(O)(C(=O)OCC(F)F)n1n[c]nc1OC(F)(F)F + hydrogen atom ([H]),119.3
C-F,CS(=O)(=O)C(O)(C(=O)OC[CH]F)n1ncnc1OC(F)(F)F + fluorine atom ([F]),119.2
C-O,CS(=O)(=O)C(O)(C(=O)OCC(F)F)n1[c]ncn1 + [O]C(F)(F)F,114.4
C-H,[CH2]S(=O)(=O)C(O)(C(=O)OCC(F)F)n1ncnc1OC(F)(F)F + hydrogen atom ([H]),105.1
C-H,CS(=O)(=O)C(O)(C(=O)OC[C](F)F)n1ncnc1OC(F)(F)F + hydrogen atom ([H]),103.4
C-O,CS(=O)(=O)C(O)([C]=O)n1ncnc1OC(F)(F)F + [O]CC(F)F,102.6
C-H,CS(=O)(=O)C(O)(C(=O)O[CH]C(F)F)n1ncnc1OC(F)(F)F + hydrogen atom ([H]),101.6
C-O,CS(=O)(=O)C(O)(C([O])=O)n1ncnc1OC(F)(F)F + [CH2]C(F)F,95.4
C-O,CS(=O)(=O)[C](C(=O)OCC(F)F)n1ncnc1OC(F)(F)F + hydroxyl radical ([OH]),94.6
C-C,[CH2]OC(=O)C(O)(n1ncnc1OC(F)(F)F)S(C)(=O)=O + F[CH]F,93.9
C-C,CS(=O)(=O)[C](O)n1ncnc1OC(F)(F)F + O=[C]OCC(F)F,83.5
C-N,CS(=O)(=O)[C](O)C(=O)OCC(F)F + FC(F)(F)OC1=NC=N[N]1,76.6
C-O,CS(=O)(=O)C(O)(C(=O)OCC(F)F)n1ncnc1[O] + F[C](F)F,73.6
C-S,methyl radical ([CH3]) + O=C(OCC(F)F)C(O)(n1ncnc1OC(F)(F)F)[S](=O)=O,72.3
C-S,C[S](=O)=O + O=C(OCC(F)F)[C](O)n1ncnc1OC(F)(F)F,51.8

**CN(C)C1CCN(C(=O)O)CC1**

bond,radicals formed,bond dissociation enthalpy (kcal/mol)
O-H,CN(C)C1CCN(C([O])=O)CC1 + hydrogen atom ([H]),107.7
C-O,CN(C)C1CCN([C]=O)CC1 + hydroxyl radical ([OH]),107.6
C-H,CN(C)C1[CH]CN(C(=O)O)CC1 + hydrogen atom ([H]),100.6
C-N,CN(C)C1CC[N]CC1 + O=[C]O,97.5
C-H,CN(C)C1C[CH]N(C(=O)O)CC1 + hydrogen atom ([H]),93.8
C-H,CN(C)[C]1CCN(C(=O)O)CC1 + hydrogen atom ([H]),91.7
C-H,[CH2]N(C)C1CCN(C(=O)O)CC1 + hydrogen atom ([H]),91.5
C-N,C[N]C + O=C(O)N1CC[CH]CC1,77.5
C-N,methyl radical ([CH3]) + C[N]C1CCN(C(=O)O)CC1,76.8

**C=C=CSC**

bond,radicals formed,bond dissociation enthalpy (kcal/mol)
C-H,[CH2]SC=C=C + hydrogen atom ([H]),94.2
C-H,C=C=[C]SC + hydrogen atom ([H]),87.8
C-H,[CH]=C=CSC + hydrogen atom ([H]),85.6
C-S,C=C=C[S] + methyl radical ([CH3]),68.2
C-S,[CH]=C=C + C[S],64.1